# Isomers (computed, isolated molecules, 298.15 K)

## C9H15NO2 (±0.2 kcal/mol)

| isomer | relative enthalpy (kcal/mol) |
| --- | --- |
| C=CO[C@H](/C=C/CN)CC(C)=O | 0.4 |
| C=CO[C@H](/C=C\CN)CC(C)=O | 0.0 |

## C7H14O2S (±0.5 kcal/mol)

| isomer | relative enthalpy (kcal/mol) |
| --- | --- |
| CCO[C@H]1CCS[C@H](O)C1 | 12.5 |
| CO[C@H]1CC[C@H](S)C[C@@H]1O | 11.6 |
| COC(=O)C(C)(C)CSC | 0.3 |
| COC(=O)CCCCCS | 0.0 |

## C12H9NO5 (±0.3 kcal/mol)

| isomer | relative enthalpy (kcal/mol) |
| --- | --- |
| C=C/C=C(/C(=O)O)C(=O)c1ccc([N+](=O)[O-])cc1 | 0.7 |
| C=C/C=C(\C(=O)O)C(=O)c1ccc([N+](=O)[O-])cc1 | 0.0 |

## C8H10O3 (±0.2 kcal/mol)

| isomer | relative enthalpy (kcal/mol) |
| --- | --- |
| CC#CCO/C=C/OC(C)=O | 0.2 |
| CC#CCO/C=C\OC(C)=O | 0.0 |